Bond strengths, computed (isolated molecules, 298.15 K, from a machine-learned potential, ±2 kJ/mol)

c1ccc(C2CCCC(c3ccccc3)O2)cc1

| bond | radicals formed | bond dissociation enthalpy (kJ/mol) |
| --- | --- | --- |
| C-H | [c]1ccccc1C1CCCC(c2ccccc2)O1 + [H] | 474.1 |
| C-H | [c]1ccc(C2CCCC(c3ccccc3)O2)cc1 + [H] | 472.0 |
| C-H | [c]1cccc(C2CCCC(c3ccccc3)O2)c1 + [H] | 470.1 |
| C-H | [CH]1CCC(c2ccccc2)OC1c1ccccc1 + [H] | 422.2 |
| C-C | [c]1ccccc1 + [CH]1CCCC(c2ccccc2)O1 | 421.0 |
| C-H | [CH]1CC(c2ccccc2)OC(c2ccccc2)C1 + [H] | 413.9 |
| C-H | c1ccc([C]2CCCC(c3ccccc3)O2)cc1 + [H] | 362.2 |

CC(C)CNC(=O)CF

| bond | radicals formed | bond dissociation enthalpy (kJ/mol) |
| --- | --- | --- |
| N-H | CC(C)C[N]C(=O)CF + [H] | 465.0 |
| C-F | [CH2]C(=O)NCC(C)C + [F] | 455.6 |
| C-H | [CH2]C(C)CNC(=O)CF + [H] | 426.1 |
| C-N | [CH2]C(C)C + [NH]C(=O)CF | 423.4 |
| C-N | CC(C)C[NH] + O=[C]CF | 420.6 |
| C-H | C[C](C)CNC(=O)CF + [H] | 408.3 |
| C-H | CC(C)CNC(=O)[CH]F + [H] | 399.8 |
| C-H | CC(C)[CH]NC(=O)CF + [H] | 393.9 |
| C-C | CC(C)CN[C]=O + [CH2]F | 373.8 |
| C-C | [CH3] + C[CH]CNC(=O)CF | 373.7 |
| C-C | C[CH]C + [CH2]NC(=O)CF | 345.0 |

CC(=O)NCC(O)C(O)C(N)=O

| bond | radicals formed | bond dissociation enthalpy (kJ/mol) |
| --- | --- | --- |
| N-H | CC(=O)NCC(O)C(O)C([NH])=O + [H] | 492.3 |
| O-H | CC(=O)NCC([O])C(O)C(N)=O + [H] | 474.0 |
| N-H | CC(=O)[N]CC(O)C(O)C(N)=O + [H] | 469.4 |
| O-H | CC(=O)NCC(O)C([O])C(N)=O + [H] | 469.1 |
| C-N | CC(=O)NCC(O)C(O)[C]=O + [NH2] | 445.3 |
| C-N | CC([NH])=O + [CH2]C(O)C(O)C(N)=O | 440.1 |
| C-N | C[C]=O + [NH]CC(O)C(O)C(N)=O | 433.8 |
| C-O | CC(=O)NC[CH]C(O)C(N)=O + [OH] | 424.8 |
| C-H | CC(=O)N[CH]C(O)C(O)C(N)=O + [H] | 420.9 |
| C-O | CC(=O)NCC(O)[CH]C(N)=O + [OH] | 419.4 |
| C-H | [CH2]C(=O)NCC(O)C(O)C(N)=O + [H] | 418.9 |
| C-H | CC(=O)NC[C](O)C(O)C(N)=O + [H] | 395.2 |
| C-C | CC(=O)NCC(O)[CH]O + N[C]=O | 385.4 |
| C-C | [CH3] + NC(=O)C(O)C(O)CN[C]=O | 382.8 |
| C-C | [CH2]NC(C)=O + NC(=O)C(O)[CH]O | 377.0 |
| C-H | CC(=O)NCC(O)[C](O)C(N)=O + [H] | 371.6 |
| C-C | CC(=O)NC[CH]O + NC(=O)[CH]O | 335.9 |

NC1CCC(=O)C(C=O)C1

| bond | radicals formed | bond dissociation enthalpy (kJ/mol) |
| --- | --- | --- |
| N-H | [NH]C1CCC(=O)C(C=O)C1 + [H] | 424.1 |
| C-H | NC1[CH]C(C=O)C(=O)CC1 + [H] | 417.8 |
| C-H | NC1[CH]CC(=O)C(C=O)C1 + [H] | 417.4 |
| C-H | N[C]1CCC(=O)C(C=O)C1 + [H] | 384.4 |
| C-H | NC1C[CH]C(=O)C(C=O)C1 + [H] | 378.3 |
| C-H | NC1CCC(=O)C([C]=O)C1 + [H] | 376.5 |
| C-N | [NH2] + O=CC1C[CH]CCC1=O | 365.9 |
| C-H | NC1CCC(=O)[C](C=O)C1 + [H] | 357.0 |
| C-C | NC1C[CH]C(=O)CC1 + [CH]=O | 310.1 |

C=CCC=C(c1ccc(C#N)cc1)C1CC1

| bond | radicals formed | bond dissociation enthalpy (kJ/mol) |
| --- | --- | --- |
| C-C | C=CCC=C(c1cc[c]cc1)C1CC1 + [C]#N | 563.2 |
| C-H | C=CCC=C(c1c[c]c(C#N)cc1)C1CC1 + [H] | 477.8 |
| C-C | C=CCC=[C]C1CC1 + N#Cc1cc[c]cc1 | 473.9 |
| C-H | C=CCC=C(c1[c]cc(C#N)cc1)C1CC1 + [H] | 473.5 |
| C-H | [CH]=CCC=C(c1ccc(C#N)cc1)C1CC1 + [H] | 465.5 |
| C-H | C=CCC=C(c1ccc(C#N)cc1)C1[CH]C1 + [H] | 455.9 |
| C-H | C=[C]CC=C(c1ccc(C#N)cc1)C1CC1 + [H] | 451.4 |
| C-H | C=CC[C]=C(c1ccc(C#N)cc1)C1CC1 + [H] | 449.6 |
| C-C | C=CCC=[C]c1ccc(C#N)cc1 + [CH]1CC1 | 422.7 |
| C-H | C=CCC=C([C]1CC1)c1ccc(C#N)cc1 + [H] | 396.3 |
| C-C | [CH2]C=C + [CH]=C(c1ccc(C#N)cc1)C1CC1 | 360.3 |
| C-C | [CH]=C + [CH2]C=C(c1ccc(C#N)cc1)C1CC1 | 340.5 |
| C-H | C=C[CH]C=C(c1ccc(C#N)cc1)C1CC1 + [H] | 313.6 |

[N-]=[N+]=CCC(O)CF

| bond | radicals formed | bond dissociation enthalpy (kJ/mol) |
| --- | --- | --- |
| C-F | [CH2]C(O)CC=[N+]=[N-] + [F] | 474.7 |
| O-H | [N-]=[N+]=CCC([O])CF + [H] | 450.1 |
| C-H | [N-]=[N+]=CCC(O)[CH]F + [H] | 423.1 |
| C-O | [N-]=[N+]=CC[CH]CF + [OH] | 406.2 |
| C-H | [N-]=[N+]=[C]CC(O)CF + [H] | 403.5 |
| C-H | [N-]=[N+]=CC[C](O)CF + [H] | 396.6 |
| C-C | [N-]=[N+]=CC[CH]O + [CH2]F | 370.7 |
| C-C | [CH]=[N+]=[N-] + [CH2]C(O)CF | 362.5 |
| C-H | [N-]=[N+]=C[CH]C(O)CF + [H] | 348.9 |
| C-C | [CH2]C=[N+]=[N-] + O[CH]CF | 286.9 |